Bonds broken and formed, computed (isolated molecules, 298.15 K, bond dissociation enthalpies in kJ/mol, ±2 kJ/mol)

FCCc1ccco1 + N → NCCF + c1ccoc1
Broken: C-C in FCCc1ccco1 471, N-H in N 449
Formed: C-N in NCCF 364, C-H in c1ccoc1 502
ΔH = 920 - 866 = 54 kJ/mol

CCC(C)(C)CC(=O)OC + F → CF + COC(=O)CC(C)(C)C
Broken: C-C in CCC(C)(C)CC(=O)OC 375, F-H in F 570
Formed: C-F in CF 461, C-H in COC(=O)CC(C)(C)C 429
ΔH = 945 - 890 = 55 kJ/mol